Computed enthalpies of isomers (gas phase, 298.15 K)

C7H10O2 (±0.8 kJ/mol)

isomer: enthalpy above the lowest of these (kJ/mol)
O=C(O)/C=C\C1CCC1: 8
O=C(O)/C=C/C1CCC1: 0

C7H7N (±0.8 kJ/mol)

C#CC/N=C/C#CC: 1
C#CC/N=C\C#CC: 0

C14H24N4O5S (±1.4 kJ/mol)

COC(=O)[C@@H]1C[C@@H](C)C[C@H](Cc2onnc2S(=O)(=O)NC(C)C)N1: 23
COC(=O)[C@@H]1C[C@H](C)C[C@@H](Cc2onnc2S(=O)(=O)NC(C)C)N1: 11
COC(=O)[C@@H]1C[C@@H](C)C[C@@H](Cc2onnc2S(=O)(=O)NC(C)C)N1: 11
COC(=O)[C@@H]1C[C@H](C)C[C@H](Cc2onnc2S(=O)(=O)NC(C)C)N1: 0

C9H10ClFO (±2 kJ/mol)

C#C[C@]1(C=O)[C@H](Cl)CCC[C@@H]1F: 172
F[C@@H](CCl)COc1ccccc1: 42
F[C@@H](Cl)CCOc1ccccc1: 33
OC[C@@H](Cl)Cc1ccc(F)cc1: 0
Cc1cc(Cl)c(CCO)cc1F: 0

C4H6F4O3 (±2 kJ/mol)

CO[C@@](O)(CF)OC(F)(F)F: 25
CO[C@@](O)(F)COC(F)(F)F: 0

C6H12NO2P (±0.8 kJ/mol)

COCC(=O)/N=C\P(C)C: 6
COCC(=O)/N=C/P(C)C: 0